## Electron affinities of radicals, calculated (isolated molecules, 298.15 K, ±2 kJ/mol)

| radical | anion | electron affinity (kJ/mol) |
| --- | --- | --- |
| [NH]CCC=CC[N+](=O)[O-] | [NH-]CCC=CC[N+](=O)[O-] | 130 |
| NC(=O)C1C[C](C=O)OC1=O | NC(=O)C1C[C-](C=O)OC1=O | 206 |
| [O]Cc1cnc(O)cn1 | [O-]Cc1cnc(O)cn1 | 227 |
| [O]Cc1cccc(P(=O)(O)O)c1 | O=P(O)(O)c1cccc(C[O-])c1 | 233 |
| CCC1=C[N]c2cc(F)ccc21 | CCc1c[n-]c2cc(F)ccc12 | 238 |
| NC(=O)[C]1CC(C=O)OC1=O | NC(=O)[C-]1CC(C=O)OC1=O | 292 |
| [O]c1cnc(CO)cn1 | [O-]c1cnc(CO)cn1 | 302 |
| [NH]C(=O)C1CC(C=O)OC1=O | [NH-]C(=O)C1CC(C=O)OC1=O | 356 |
| FC(F)(F)C1=N[N]C(Cl)=C1 | FC(F)(F)c1cc(Cl)[n-]n1 | 375 |
| [O]P(=O)(O)c1cccc(CO)c1 | O=P([O-])(O)c1cccc(CO)c1 | 432 |